Calculated heats of reaction (isolated molecules, 298.15 K, ±0.03 eV)

{"reaction": "Cc1cnccc1CO + O[N+](=O)[O-] → Cc1cnc([N+](=O)[O-])cc1CO + O", "type": "nitration of the aromatic ring with nitric acid", "heat_of_reaction_ev": -1.277}